Reaction thermochemistry (computed, gas phase, 298.15 K, machine-learned potential, ±0.6 kcal/mol)

{"reaction": "CS(=O)(=O)CCCCCO + C (methane) ⇌ CCCCCS(C)(=O)=O + CO (methanol)", "type": "exchange of groups with methane", "reaction_enthalpy_kcal_per_mol": 6.0, "delta_g_kcal_per_mol": 2.2}
{"reaction": "CS(=O)(=O)CCCCCO + ClCl (chlorine) ⇌ CS(=O)(=O)CCC(Cl)CCO + Cl (hydrogen chloride)", "type": "chlorination of a saturated carbon", "reaction_enthalpy_kcal_per_mol": -31.4, "delta_g_kcal_per_mol": -31.8}
{"reaction": "CS(=O)(=O)CCCCCO + C (methane) ⇌ CCCO (1-propanol) + CCCS(C)(=O)=O", "type": "exchange of groups with methane", "reaction_enthalpy_kcal_per_mol": 3.3, "delta_g_kcal_per_mol": -0.6}
{"reaction": "CS(=O)(=O)CCCCCO ⇌ C=CCCCS(C)(=O)=O + O (water)", "type": "loss of water", "reaction_enthalpy_kcal_per_mol": 8.5, "delta_g_kcal_per_mol": -3.6}